# Bonds broken and formed (calculated, gas phase, 298.15 K, bond dissociation enthalpies in kJ/mol, ±1.8 kJ/mol)

NC1CNC1=O + S -> NC1C(=O)NC1S + [H][H]; broken C-H in NC1CNC1=O 410, S-H in S 380; formed C-S in NC1C(=O)NC1S 312, H-H in [H][H] 435; ΔH 790 - 747 = 43 kJ/mol